**Conformers, calculated (gas phase, atoms numbered as in the SMILES, hydrogens last, ±0.004 eV)**

C=C[C@@H](N/C=C\C(F)F)N(C)C:

conformer: shape | energy above the lowest (eV)
1: C1-C2-C3-N4 15°; C2-C3-N4-C5 -144°; C3-N4-C5-C6 -168°; C5-C6-C7-F8 -49°; C2-C3-N10-C11 -67° | 0.000
2: C1-C2-C3-N4 -147°; C2-C3-N4-C5 -155°; C3-N4-C5-C6 -159°; C5-C6-C7-F8 136°; C2-C3-N10-C11 -75° | 0.068
3: C1-C2-C3-N4 21°; C2-C3-N4-C5 59°; C3-N4-C5-C6 159°; C5-C6-C7-F8 54°; C2-C3-N10-C11 -64° | 0.072
4: C1-C2-C3-N4 110°; C2-C3-N4-C5 -73°; C3-N4-C5-C6 157°; C5-C6-C7-F8 -24°; C2-C3-N10-C11 175° | 0.075
5: C1-C2-C3-N4 134°; C2-C3-N4-C5 178°; C3-N4-C5-C6 -160°; C5-C6-C7-F8 151°; C2-C3-N10-C11 69° | 0.077

C=C[C@@H](N/C=C/C(F)F)c1ccc(C#N)cc1:

1: C1-C2-C3-N4 119°; C2-C3-N4-C5 -165°; C3-N4-C5-C6 -15°; C5-C6-C7-F8 -122°; C2-C3-C10-C11 86° | 0.000
2: C1-C2-C3-N4 -5°; C2-C3-N4-C5 -83°; C3-N4-C5-C6 16°; C5-C6-C7-F8 121°; C2-C3-C10-C11 134° | 0.023
3: C1-C2-C3-N4 132°; C2-C3-N4-C5 -78°; C3-N4-C5-C6 14°; C5-C6-C7-F8 121°; C2-C3-C10-C11 109° | 0.060
4: C1-C2-C3-N4 121°; C2-C3-N4-C5 -69°; C3-N4-C5-C6 -13°; C5-C6-C7-F8 120°; C2-C3-C10-C11 -167° | 0.065
5: C1-C2-C3-N4 120°; C2-C3-N4-C5 -175°; C3-N4-C5-C6 152°; C5-C6-C7-F8 124°; C2-C3-C10-C11 93° | 0.065

C=C[C@@H](N/C=C\C(F)F)c1cccs1:

1: C1-C2-C3-N4 117°; C2-C3-N4-C5 -178°; C3-N4-C5-C6 161°; C5-C6-C7-F8 -48°; C2-C3-C10-C11 100° | 0.000
2: C1-C2-C3-N4 118°; C2-C3-N4-C5 -178°; C3-N4-C5-C6 156°; C5-C6-C7-F8 -134°; C2-C3-C10-C11 104° | 0.004
3: C1-C2-C3-N4 122°; C2-C3-N4-C5 -59°; C3-N4-C5-C6 -161°; C5-C6-C7-F8 52°; C2-C3-C10-C11 102° | 0.008
4: C1-C2-C3-N4 122°; C2-C3-N4-C5 -60°; C3-N4-C5-C6 -157°; C5-C6-C7-F8 123°; C2-C3-C10-C11 103° | 0.016
5: C1-C2-C3-N4 8°; C2-C3-N4-C5 -169°; C3-N4-C5-C6 -155°; C5-C6-C7-F8 17°; C2-C3-C10-C11 126° | 0.017

C=C[C@@H](N/C=C/C(N)=O)B(O)O:

1: C1-C2-C3-N4 144°; C2-C3-N4-C5 -74°; C3-N4-C5-C6 11°; C5-C6-C7-N8 -179°; C6-C7-N8-H20 18° | 0.000
2: C1-C2-C3-N4 3°; C2-C3-N4-C5 69°; C3-N4-C5-C6 7°; C5-C6-C7-N8 178°; C6-C7-N8-H20 -16° | 0.063
3: C1-C2-C3-N4 136°; C2-C3-N4-C5 -66°; C3-N4-C5-C6 -166°; C5-C6-C7-N8 180°; C6-C7-N8-H20 -19° | 0.085

C=C[C@@H](N/C=C/C(N)=O)C(=O)OC:

1: C1-C2-C3-N4 -1°; C2-C3-N4-C5 -83°; C3-N4-C5-C6 10°; C5-C6-C7-N8 180°; C6-C7-N8-H21 15° | 0.000
2: C1-C2-C3-N4 10°; C2-C3-N4-C5 -169°; C3-N4-C5-C6 13°; C5-C6-C7-N8 178°; C6-C7-N8-H21 14° | 0.014
3: C1-C2-C3-N4 124°; C2-C3-N4-C5 -178°; C3-N4-C5-C6 12°; C5-C6-C7-N8 179°; C6-C7-N8-H21 171° | 0.021
4: C1-C2-C3-N4 121°; C2-C3-N4-C5 -60°; C3-N4-C5-C6 173°; C5-C6-C7-N8 180°; C6-C7-N8-H21 18° | 0.028
5: C1-C2-C3-N4 11°; C2-C3-N4-C5 78°; C3-N4-C5-C6 -16°; C5-C6-C7-N8 179°; C6-C7-N8-H21 173° | 0.045

C=C[C@@H](N/C=C/C(N)=O)C(C)C:

1: C1-C2-C3-N4 119°; C2-C3-N4-C5 -74°; C3-N4-C5-C6 -4°; C5-C6-C7-N8 -178°; C6-C7-N8-H20 19° | 0.000
2: C1-C2-C3-N4 135°; C2-C3-N4-C5 -77°; C3-N4-C5-C6 12°; C5-C6-C7-N8 -180°; C6-C7-N8-H20 170° | 0.004
3: C1-C2-C3-N4 111°; C2-C3-N4-C5 -74°; C3-N4-C5-C6 159°; C5-C6-C7-N8 179°; C6-C7-N8-H20 170° | 0.050
4: C1-C2-C3-N4 128°; C2-C3-N4-C5 -128°; C3-N4-C5-C6 -11°; C5-C6-C7-N8 -179°; C6-C7-N8-H20 19° | 0.060
5: C1-C2-C3-N4 116°; C2-C3-N4-C5 72°; C3-N4-C5-C6 -159°; C5-C6-C7-N8 179°; C6-C7-N8-H20 16° | 0.070